Calculated enthalpies of isomers (gas phase, 298.15 K)

C10H19N5O3 (±3 kJ/mol)

isomer	enthalpy above the lowest of these (kJ/mol)
CN(C)c1c(C(C)(C)CNN)[nH]c(O)c1[N+](=O)[O-]	275
NC[C@@H]1C[C@@]23CC[C@H](NN)[C@]2([N+](=O)[O-])N[C@H]3CO1	312
C[C@@H](c1nnc(C(N)=O)o1)[C@@H](NN)C(C)(C)CO	0
CCN(C)[C@@](O)(CCO)Cn1nnnc1C(C)=O	63

C4H9ClNP (±1.4 kJ/mol)

isomer	enthalpy above the lowest of these (kJ/mol)
CP(C)CC(=N)Cl	0
CP(C)C/N=C\Cl	44
CP(C)C(=N)CCl	37
CP(C)/C=N/CCl	62

C3H5F2NO (±0.7 kJ/mol)

isomer	enthalpy above the lowest of these (kJ/mol)
C/C(=N/O)C(F)F	12
C/C(=N\O)C(F)F	0

C8H12O3 (±0.9 kJ/mol)

isomer	enthalpy above the lowest of these (kJ/mol)
C=C(CO/C=C\O)CC(C)=O	0
C=C(CO/C=C/O)CC(C)=O	26

C16H19N (±3 kJ/mol)

isomer	enthalpy above the lowest of these (kJ/mol)
C(#CC1C[C@@H]2CCCC[C@H]2C1)c1ccccn1	164
C[C@@H]1NCC[C@H]1Cc1cccc2ccccc12	7
CC(C)(C)c1cccnc1Cc1ccccc1	29
C(#C[C@@H]1CCC[C@H]2NCC[C@@H]12)c1ccccc1	173
CC(C)(C)c1cc(Cc2ccccc2)ccn1	0
CC(C)(C)c1ccc(Cc2ccccc2)nc1	7
CC(C)[C@@H](Cc1ccccc1)c1ccccn1	8
CC(C)(C)c1ccnc(Cc2ccccc2)c1	1

C13H20NP (±3 kJ/mol)

isomer	enthalpy above the lowest of these (kJ/mol)
CP(C)[C@@H]1CC[C@H](c2ccc(N)cc2)C1	0
CP(C)[C@H]1CC[C@H](c2ccncc2)CC1	6
Cc1ccc(/C=C/N(C)CP(C)C)cc1	92

C5H11N (±0.7 kJ/mol)

isomer	enthalpy above the lowest of these (kJ/mol)
CCC/C=C/N	1
CCC/C=C\N	0

C8H13NOSi (±2 kJ/mol)

isomer	enthalpy above the lowest of these (kJ/mol)
COCC[SiH2]c1ccncc1	204
C[Si](C)(C)c1cccnc1O	0
C[Si](C)(C)c1cc[nH]c(=O)c1	11
C[Si](C)(C)c1ccnc(O)c1	9
Nc1ccc(C[SiH2]CO)cc1	147